Enthalpies of isomers of C6H4S2, computed (gas phase, 298.15 K, ±1.5 kJ/mol):

isomer: enthalpy above the lowest of these (kJ/mol)
C#Cc1ccc(S)s1: 6.2
C#Cc1cscc1S: 0.0